Effects of one substituent (calculated, isolated molecules, 298.15 K, ±0.5 kcal/mol)

Bond dissociation enthalpy

| substituent | molecule | product | bond dissociation enthalpy (kcal/mol) |
| --- | --- | --- | --- |
| cyclopropyl | CSC(NC(=O)c1ccccc1)C1CC1 | CSC(NC(=O)c1c[c]ccc1)C1CC1 + [H] | 112.8 |
| methyl | CSC(C)NC(=O)c1ccccc1 | CSC(C)NC(=O)c1c[c]ccc1 + [H] | 112.8 |
| amino | CSC(N)NC(=O)c1ccccc1 | CSC(N)NC(=O)c1c[c]ccc1 + [H] | 112.8 |
| H | CSCNC(=O)c1ccccc1 | CSCNC(=O)c1c[c]ccc1 + [H] | 112.8 |
| methoxy | COC(NC(=O)c1ccccc1)SC | COC(NC(=O)c1c[c]ccc1)SC + [H] | 112.9 |
| isopropyl | CSC(NC(=O)c1ccccc1)C(C)C | CSC(NC(=O)c1c[c]ccc1)C(C)C + [H] | 112.9 |
| carbamoyl | CSC(NC(=O)c1ccccc1)C(N)=O | CSC(NC(=O)c1c[c]ccc1)C(N)=O + [H] | 112.9 |
| vinyl | C=CC(NC(=O)c1ccccc1)SC | C=CC(NC(=O)c1c[c]ccc1)SC + [H] | 113.0 |
| methoxycarbonyl | COC(=O)C(NC(=O)c1ccccc1)SC | COC(=O)C(NC(=O)c1c[c]ccc1)SC + [H] | 113.0 |
| chloro | CSC(Cl)NC(=O)c1ccccc1 | CSC(Cl)NC(=O)c1c[c]ccc1 + [H] | 113.1 |
| trifluoromethyl | CSC(NC(=O)c1ccccc1)C(F)(F)F | CSC(NC(=O)c1c[c]ccc1)C(F)(F)F + [H] | 113.1 |
| nitro | CSC(NC(=O)c1ccccc1)[N+](=O)[O-] | CSC(NC(=O)c1c[c]ccc1)[N+](=O)[O-] + [H] | 113.1 |

| substituent | molecule | product | bond dissociation enthalpy (kcal/mol) |
| --- | --- | --- | --- |
| 2-oxopropyl | C=CCCc1cccc(CC(C)=O)c1 | C=CCCc1[c]ccc(CC(C)=O)c1 + [H] | 112.3 |
| formyl | C=CCCc1cccc(C=O)c1 | C=CCCc1[c]ccc(C=O)c1 + [H] | 112.6 |
| acetyl | C=CCCc1cccc(C(C)=O)c1 | C=CCCc1[c]ccc(C(C)=O)c1 + [H] | 112.6 |
| methyl | C=CCCc1cccc(C)c1 | C=CCCc1[c]ccc(C)c1 + [H] | 112.8 |
| oxiranyl | C=CCCc1cccc(C2CO2)c1 | C=CCCc1[c]ccc(C2CO2)c1 + [H] | 112.8 |
| ethynyl | C#Cc1cccc(CCC=C)c1 | C#Cc1cc[c]c(CCC=C)c1 + [H] | 112.8 |
| trifluoromethyl | C=CCCc1cccc(C(F)(F)F)c1 | C=CCCc1[c]ccc(C(F)(F)F)c1 + [H] | 112.8 |
| nitro | C=CCCc1cccc([N+](=O)[O-])c1 | C=CCCc1[c]ccc([N+](=O)[O-])c1 + [H] | 113.1 |
| methylthio | C=CCCc1cccc(SC)c1 | C=CCCc1[c]ccc(SC)c1 + [H] | 113.2 |
| chloro | C=CCCc1cccc(Cl)c1 | C=CCCc1[c]ccc(Cl)c1 + [H] | 113.2 |
| amino | C=CCCc1cccc(N)c1 | C=CCCc1[c]ccc(N)c1 + [H] | 113.5 |
| methoxy | C=CCCc1cccc(OC)c1 | C=CCCc1[c]ccc(OC)c1 + [H] | 113.5 |

Deprotonation enthalpy

| substituent | molecule | product | deprotonation enthalpy (kcal/mol) |
| --- | --- | --- | --- |
| nitro | O=[N+]([O-])CC(O)Cc1ccccc1 | O=[N+]([O-])[CH-]C(O)Cc1ccccc1 | 343.9 |
| azidocarbonyl | [N-]=[N+]=NC(=O)CC(O)Cc1ccccc1 | [N-]=[N+]=NC(=O)[CH-]C(O)Cc1ccccc1 | 346.6 |
| formyl | O=CCC(O)Cc1ccccc1 | O=C[CH-]C(O)Cc1ccccc1 | 351.8 |
| acetyl | CC(=O)CC(O)Cc1ccccc1 | CC(=O)[CH-]C(O)Cc1ccccc1 | 354.5 |
| carboxy | O=C(O)CC(O)Cc1ccccc1 | O=C(O)[CH-]C(O)Cc1ccccc1 | 358.5 |
| methylsulfonyl | CS(=O)(=O)CC(O)Cc1ccccc1 | CS(=O)(=O)[CH-]C(O)Cc1ccccc1 | 359.9 |
| methoxycarbonyl | COC(=O)CC(O)Cc1ccccc1 | COC(=O)[CH-]C(O)Cc1ccccc1 | 362.3 |
| cyano | N#CCC(O)Cc1ccccc1 | N#C[CH-]C(O)Cc1ccccc1 | 362.6 |
| carbamoyl | NC(=O)CC(O)Cc1ccccc1 | NC(=O)[CH-]C(O)Cc1ccccc1 | 364.2 |